# Bond lengths and angles (calculated, isolated molecules, atoms numbered as in the SMILES, hydrogens last)

## CS(=O)(=O)[C@H](Sc1cn[nH]n1)c1ccc(CN)cc1

bond	length (Å)
C1-S2	1.768
S2=O3	1.434
S2=O4	1.433
S2-C5	1.812
C5-S6	1.816
S6-C7	1.748
C7:C8	1.402
C8:N9	1.330
N9:N10	1.323
N10:N11	1.320
C5-C12	1.500
C12:C13	1.395
C13:C14	1.390
C14:C15	1.394
C15-C16	1.508
C16-N17	1.460
C15:C18	1.394
C18:C19	1.389
N11:C7	1.336
C19:C12	1.394

angle	value (degrees)
C1-S2-O3	108.2
C1-S2-O4	108.1
C1-S2-C5	102.6
O3-S2-O4	119.9
O3-S2-C5	107.3
O4-S2-C5	109.3
S2-C5-S6	109.1
S2-C5-C12	112.5
S6-C5-C12	110.7
C5-S6-C7	100.1
S6-C7-C8	128.8
S6-C7-N11	122.5
C8-C7-N11	108.7
C7-C8-N9	108.6

## O=C(c1ccccc1)[C@]12CCN(C(F)F)CC[C@H]1SCN2

bond	length (Å)
O1=C2	1.213
C2-C3	1.498
C3:C4	1.397
C4:C5	1.388
C5:C6	1.391
C6:C7	1.391
C7:C8	1.390
C2-C9	1.548
C9-C10	1.529
C10-C11	1.532
C11-N12	1.460
N12-C13	1.400
C13-F14	1.353
C13-F15	1.379
N12-C16	1.459
C16-C17	1.528
C17-C18	1.523
C18-S19	1.819
S19-C20	1.821
C20-N21	1.446
C8:C3	1.397
C18-C9	1.575
N21-C9	1.475

angle	value (degrees)
O1-C2-C3	119.4
O1-C2-C9	121.1
C3-C2-C9	119.5
C2-C3-C4	116.7
C2-C3-C8	123.8
C4-C3-C8	119.5
C3-C4-C5	120.3
C4-C5-C6	120.0
C5-C6-C7	119.9
C6-C7-C8	120.3
C7-C8-C3	119.9
C2-C9-C10	112.5
C2-C9-C18	109.2
C2-C9-N21	104.6

## O=C(c1ccccc1)[C@]12CCN(C(F)F)CC[C@@H]1SCN2

bond	length (Å)
O1=C2	1.214
C2-C3	1.499
C3:C4	1.398
C4:C5	1.387
C5:C6	1.392
C6:C7	1.390
C7:C8	1.391
C2-C9	1.541
C9-C10	1.532
C10-C11	1.520
C11-N12	1.465
N12-C13	1.399
C13-F14	1.354
C13-F15	1.380
N12-C16	1.466
C16-C17	1.526
C17-C18	1.530
C18-S19	1.827
S19-C20	1.838
C20-N21	1.447
C8:C3	1.397
C18-C9	1.554
N21-C9	1.470

angle	value (degrees)
O1-C2-C3	119.3
O1-C2-C9	120.6
C3-C2-C9	120.1
C2-C3-C4	116.3
C2-C3-C8	124.4
C4-C3-C8	119.4
C3-C4-C5	120.5
C4-C5-C6	119.9
C5-C6-C7	119.9
C6-C7-C8	120.4
C7-C8-C3	120.0
C2-C9-C10	111.6
C2-C9-C18	113.5
C2-C9-N21	106.3

## C1CC([C@H]2CC[C@H]2C2CC2)C1

bond	length (Å)
C1-C2	1.544
C2-C3	1.548
C3-C4	1.509
C4-C5	1.550
C5-C6	1.545
C6-C7	1.546
C7-C8	1.496
C8-C9	1.502
C9-C10	1.505
C3-C11	1.548
C11-C1	1.545
C7-C4	1.557
C10-C8	1.504

angle	value (degrees)
C2-C1-C11	88.3
C1-C2-C3	88.5
C2-C3-C4	119.3
C2-C3-C11	88.0
C4-C3-C11	117.7
C3-C4-C5	112.8
C3-C4-C7	114.9
C5-C4-C7	87.9
C4-C5-C6	88.8
C5-C6-C7	88.5
C6-C7-C8	119.3
C6-C7-C4	88.5
C8-C7-C4	120.2
C7-C8-C9	119.3